**Calculated tautomeric equilibria (gas phase, 298.15 K, machine-learned potential, ±0.5 kcal/mol)**

tautomer A: tautomer B | ΔH (A to B) (kcal/mol) | ΔG (A to B) (kcal/mol) | B at equilibrium (%)
- NCC(=O)C=CC(=O)O: NC=C(O)C=CC(=O)O | -3.9 | -2.2 | 98
- NCC(=O)C=CC(=O)O: N=CC(O)=CCC(=O)O | -2.8 | -1.9 | 96
- NCC(=O)C=CC(=O)O: N=CC(O)=CC=C(O)O | 16.1 | 17.1 | <1
- NCC(=O)C=CC(=O)O: N=CC(=O)CC=C(O)O | 15.2 | 16.9 | <1
- O=CCOC(=O)CCO: OC=COC(O)=CCO | 35.6 | 34.6 | <1
- O=CCOC(=O)CCO: O=C(CCO)OC=CO | 9.9 | 8.9 | <1
- O=CCOC(=O)CCO: O=CCOC(O)=CCO | 26.8 | 25.7 | <1
- C=CCCC(C=C)C(N)=O: C=CCCC(C=C)C(=N)O | 11.4 | 11.9 | <1
- C=CCCC(C=C)C(N)=O: C=CCCC(C=C)=C(N)O | 18.5 | 19.3 | <1
- CC(=O)c1cncc(C(C)(C)C)n1: C=C(O)c1cncc(C(C)(C)C)n1 | 8.1 | 8.8 | <1
- CCc1cccc(C(=O)CN(C)C)c1: CCc1cccc(C(O)=CN(C)C)c1 | 5.6 | 5.5 | <1
- COc1cnc(NC(C)=O)nc1: C=C(O)Nc1ncc(OC)cn1 | 18.1 | 18.5 | <1
- COc1cnc(NC(C)=O)nc1: COc1cnc(N=C(C)O)nc1 | 7.6 | 7.9 | <1
- COc1cnc(NC(C)=O)nc1: COc1cnc(=NC(C)=O)[nH]c1 | 11.8 | 11.9 | <1
- COc1cnc(NC(C)=O)nc1: C=C(O)N=c1ncc(OC)c[nH]1 | 37.6 | 37.5 | <1
- NCCOC(=O)C(N)[N+](=O)[O-]: N=C(C(O)OCCN)[N+](=O)[O-] | 23.0 | 23.7 | <1
- NCCOC(=O)C(N)[N+](=O)[O-]: NCCOC(=O)C(N)=[N+]([O-])O | 6.5 | 7.0 | <1
- NCCOC(=O)C(N)[N+](=O)[O-]: NCCOC(O)=C(N)[N+](=O)[O-] | 13.5 | 14.2 | <1
- O=CC1CCN(F)CC1: OC=C1CCN(F)CC1 | 7.6 | 7.5 | <1
- COC(=O)C1CN(S)CCO1: COC(O)=C1CN(S)CCO1 | 27.3 | 26.8 | <1
- N#CNC(OC(F)(F)F)C(=O)O: N#CNC(OC(F)(F)F)=C(O)O | 22.7 | 23.0 | <1
- O=C(O)CC(O)(O)CC(F)(F)F: OC(O)=CC(O)(O)CC(F)(F)F | 21.9 | 21.9 | <1
- CN(C)C1CC(C(N)=O)CCC1=O: CN(C)C1CC(C(N)=O)CC=C1O | 5.9 | 7.0 | <1
- CN(C)C1CC(C(N)=O)CCC1=O: CN(C)C1CC(C(=N)O)CC=C1O | 17.6 | 18.6 | <1
- CN(C)C1CC(C(N)=O)CCC1=O: CN(C)C1CC(C(=N)O)CCC1=O | 14.1 | 14.6 | <1
- CN(C)C1CC(C(N)=O)CCC1=O: CN(C)C1CC(=C(N)O)CC=C1O | 30.4 | 30.5 | <1